Calculated positions (Å), relaxed positions (Å), forces (eV/Å, ±0.009) and work on the way back, half of force times distance (eV), a distorted molecule. Atoms in the order of the SMILES, hydrogens last

C#CCC(=O)/C=C/[C@H](O)CC#N

C1: at (-2.075, 2.946, -0.190); relaxed (-2.162, 2.979, -0.299); force (-13.383, -0.071, 1.037); work (0.524)
C2: at (-0.973, 2.944, -0.338); relaxed (-0.961, 3.023, -0.369); force (14.625, 1.167, -1.436); work (0.156)
C3: at (0.551, 3.165, -0.430); relaxed (0.498, 3.032, -0.430); force (-3.210, -7.725, -2.020); work (0.599)
C4: at (1.225, 1.683, 0.030); relaxed (1.109, 1.745, 0.112); force (-0.110, 4.466, 3.193); work (0.276)
O5: at (2.078, 1.775, 0.951); relaxed (2.025, 1.782, 0.903); force (-1.854, -1.276, -2.860); work (0.113)
C6: at (0.493, 0.508, -0.427); relaxed (0.547, 0.472, -0.408); force (3.260, -2.342, 1.781); work (0.147)
C7: at (0.958, -0.685, 0.022); relaxed (1.013, -0.697, 0.034); force (1.898, 1.250, 2.373); work (0.059)
C8: at (0.466, -1.976, -0.426); relaxed (0.518, -2.036, -0.418); force (-2.261, -2.093, 0.535); work (0.006)
O9: at (-0.506, -2.069, -1.455); relaxed (-0.525, -1.971, -1.358); force (-2.687, 2.750, 1.751); work (0.245)
C10: at (0.076, -2.964, 0.720); relaxed (0.116, -2.906, 0.787); force (0.509, 3.160, 3.238); work (0.210)
C11: at (-1.179, -2.389, 1.442); relaxed (-1.076, -2.354, 1.429); force (4.901, -1.937, -2.038); work (0.232)
N12: at (-2.137, -1.925, 1.816); relaxed (-2.039, -1.881, 1.859); force (-3.009, 1.417, 1.241); work (-0.090)
H13: at (-3.157, 2.985, -0.230); relaxed (-3.222, 2.951, -0.231); force (0.840, -0.157, 0.318); work (-0.025)
H14: at (0.837, 3.146, -1.450); relaxed (0.817, 3.138, -1.470); force (0.228, 1.039, -1.001); work (0.004)
H15: at (0.874, 3.857, 0.181); relaxed (0.911, 3.863, 0.137); force (1.784, 3.551, 2.702); work (-0.016)
H16: at (-0.153, 0.413, -1.219); relaxed (-0.238, 0.523, -1.150); force (-1.661, 0.806, -1.642); work (0.058)
H17: at (1.855, -0.726, 0.873); relaxed (1.803, -0.687, 0.777); force (-2.516, 0.264, -2.343); work (0.183)
H18: at (1.182, -2.497, -0.909); relaxed (1.335, -2.554, -0.923); force (3.329, -1.420, -1.171); work (0.303)
H19: at (-1.298, -1.562, -1.038); relaxed (-1.286, -1.553, -0.940); force (1.438, -1.348, -1.481); work (-0.070)
H20: at (-0.263, -3.916, 0.436); relaxed (-0.109, -3.914, 0.443); force (0.266, -1.242, -0.882); work (0.016)
H21: at (1.024, -2.985, 1.449); relaxed (0.927, -2.959, 1.513); force (-2.387, -0.259, -1.297); work (0.071)

Sum of the work: 3.003 eV. Energy above the relaxed shape: 3.094 eV